Calculated reaction enthalpies from bond strengths (isolated molecules, 298.15 K, bond dissociation enthalpies in kJ/mol, from a machine-learned potential, ±2 kJ/mol)

N#CCCPCCl + S → SPCCl + CCC#N; broken P-C in N#CCCPCCl 309.7, S-H in S 380.5; formed P-S in SPCCl 293.2, C-H in CCC#N 430.4; ΔH 690.2 - 723.6 = -33.4 kJ/mol

N#Cc1ccc(CPCc2ccccc2)cc1 + CCl → CCc1ccccc1 + N#Cc1ccc(CPCl)cc1; broken C-P in N#Cc1ccc(CPCc2ccccc2)cc1 261.4, C-Cl in CCl 349.7; formed C-C in CCc1ccccc1 324.2, P-Cl in N#Cc1ccc(CPCl)cc1 344.9; ΔH 611.1 - 669.1 = -58.0 kJ/mol